Relaxed molecules, computed positions (pm). Atoms in the order of the SMILES, hydrogens last

# CC(=O)Cc1cc(P(C)C)[nH]n1

atom x y z
C1 16.9 -369.6 90.3
C2 -87.8 -270.1 132.2
O3 -106.9 -240.3 248.1
C4 -168.2 -206.2 20.2
C5 -86.6 -99.6 -45.7
C6 -52.3 27.1 5.4
C7 27.6 85.2 -91.6
P8 112.4 244.7 -108.9
C9 -27.1 358.1 -71.6
C10 199.9 250.9 52.3
N11 36.3 -7.4 -190.5
N12 -31.7 -120.2 -165.4
H13 82.8 -392.3 173.5
H14 73.5 -331.6 5.2
H15 -32.9 -461.0 57.5
H16 -258.7 -164.2 63.4
H17 -194.2 -281.0 -54.8
H18 -81.8 69.3 99.8
H19 -76.8 332.4 21.9
H20 11.6 459.8 -64.7
H21 -99.6 354.6 -152.8
H22 279.2 176.3 53.5
H23 132.7 232.9 136.2
H24 245.4 349.3 63.5
H25 86.0 2.4 -277.2

Angles: C1–C2–O3 123°, C1–C2–C4 116°, O3–C2–C4 121°, C2–C4–C5 110°, C4–C5–C6 128°, C4–C5–N12 121°, C6–C5–N12 111°, C5–C6–C7 105°, C6–C7–P8 135°, C6–C7–N11 105°, P8–C7–N11 120°, C7–P8–C9 100°, C7–P8–C10 100°, C9–P8–C10 99°, C7–N11–N12 114°, C5–N12–N11 104°

# CO[C@H]1CCC=C[C@@H]1C

atom x y z
C1 -102.2 -98.3 -247.3
O2 -132.8 -32.9 -126.4
C3 -19.8 -14.0 -42.9
C4 63.9 105.4 -86.1
C5 189.0 116.7 0.3
C6 155.3 103.0 145.9
C7 38.4 55.2 189.0
C8 -71.2 4.6 99.1
C9 -131.1 -124.5 153.9
H10 -60.8 -197.9 -228.5
H11 -31.0 -41.8 -308.0
H12 -195.0 -108.2 -302.8
H13 42.6 -104.6 -45.8
H14 91.1 97.1 -191.4
H15 2.7 195.3 -75.0
H16 238.5 212.3 -17.3
H17 261.4 39.6 -28.0
H18 229.8 134.0 218.1
H19 19.5 49.5 295.7
H20 -150.8 79.8 94.0
H21 -54.3 -201.6 161.7
H22 -210.3 -160.5 88.5
H23 -172.9 -108.6 253.3

Angles: C1–O2–C3 113°, O2–C3–C4 112°, O2–C3–C8 107°, C4–C3–C8 111°, C3–C4–C5 110°, C4–C5–C6 111°, C5–C6–C7 123°, C6–C7–C8 124°, C3–C8–C7 111°, C3–C8–C9 111°, C7–C8–C9 111°

# CN(C)/C=C\c1ccncc1

atom x y z
C1 -28.6 -98.3 -156.0
N2 99.9 -30.9 -153.8
C3 177.2 -44.6 -275.4
C4 170.1 -19.1 -36.3
C5 123.6 -0.4 89.4
C6 -11.8 33.4 132.6
C7 -57.6 -3.3 259.6
C8 -184.7 34.3 300.4
N9 -269.2 106.2 225.8
C10 -224.3 143.4 105.6
C11 -99.2 110.6 55.3
H12 -25.2 -179.2 -229.3
H13 -110.4 -31.2 -182.7
H14 -50.1 -141.0 -58.4
H15 118.5 -9.8 -360.3
H16 206.4 -148.5 -294.0
H17 266.6 16.9 -269.3
H18 277.6 -26.3 -48.7
H19 198.1 -5.9 167.6
H20 5.3 -61.5 325.5
H21 -221.1 5.0 398.1
H22 -292.2 203.5 46.2
H23 -69.0 146.6 -42.0

Angles: C1–N2–C3 115°, C1–N2–C4 120°, C3–N2–C4 117°, N2–C4–C5 129°, C4–C5–C6 129°, C5–C6–C7 121°, C5–C6–C11 123°, C7–C6–C11 116°, C6–C7–C8 120°, C7–C8–N9 124°, C8–N9–C10 116°, N9–C10–C11 124°, C6–C11–C10 120°

# OCC#CC[C@H]1CO1

atom x y z
O1 -159.7 34.1 -343.6
C2 -33.3 -4.3 -292.0
C3 -18.2 26.5 -149.5
C4 -7.0 56.5 -33.1
C5 5.4 87.6 109.2
C6 -9.7 -35.8 194.3
C7 107.2 -110.8 238.8
O8 37.0 -23.3 328.2
H9 -174.6 125.6 -319.5
H10 -26.0 -111.7 -307.7
H11 47.8 43.1 -347.8
H12 102.4 132.8 129.8
H13 -70.9 160.5 137.3
H14 -104.0 -88.5 184.4
H15 205.6 -76.4 209.5
H16 98.0 -216.0 261.7

Angles: O1–C2–C3 113°, C2–C3–C4 178°, C3–C4–C5 178°, C4–C5–C6 112°, C5–C6–C7 121°, C5–C6–O8 115°, C7–C6–O8 60°, C6–C7–O8 59°, C6–O8–C7 61°